**Calculated torsional profiles (isolated molecules, the rest relaxed at each angle, atoms numbered as in the SMILES, hydrogens last, machine-learned potential, ±0.1 kcal/mol)**

**N[C@@H]1CCN=N1**

| H7-N1-C2-C3 angle (degrees) | energy (kcal/mol) |
| --- | --- |
| -120 | 2.9 |
| -60 | 2.5 |
| 0 | 4.0 |
| 60 | 3.6 |
| 120 | 3.9 |
| 180 | 0.0 |

**CC(=N)C(C)(C)C**

| C1-C2-C4-C5 angle (degrees) | energy (kcal/mol) |
| --- | --- |
| -120 | 1.3 |
| -60 | 0.1 |
| 0 | 1.3 |
| 60 | 0.1 |
| 120 | 1.3 |
| 180 | 0.1 |

**C=CC[C@@H]1CO1**

| C2-C3-C4-C5 angle (degrees) | energy (kcal/mol) |
| --- | --- |
| -120 | 1.1 |
| -60 | 1.5 |
| 0 | 1.2 |
| 60 | 1.7 |
| 120 | 1.8 |
| 180 | 2.0 |

**C[Si](C)(C)C(=O)C=O**

| C1-Si2-C5-O6 angle (degrees) | energy (kcal/mol) |
| --- | --- |
| -120 | 0.0 |
| -60 | 1.3 |
| 0 | 0.0 |
| 60 | 1.3 |
| 120 | 0.0 |
| 180 | 1.3 |